Geometry and vibrations, calculated (isolated molecules, Å, at the energy minimum)

C=C[C@@]1(CN)N[C@@H](C(=O)OC)O[C@@]1(OC)C(=O)O, C10H16N2O6:

Harmonic vibrations (cm^-1): 35, 70, 76, 94, 100, 102, 115, 146, 153, 158, 178, 196, 206, 224, 243, 265, 273, 288, 301, 340, 362, 366, 391, 410, 440, 509, 583, 592, 633, 686, 703, 728, 744, 762, 779, 803, 856, 890, 929, 958, 962, 965, 1000, 1006, 1010, 1049, 1054, 1062, 1096, 1119, 1142, 1165, 1185, 1186, 1215, 1222, 1227, 1231, 1242, 1260, 1286, 1323, 1333, 1347, 1356, 1417, 1427, 1461, 1477, 1483, 1498, 1506, 1506, 1509, 1516, 1522, 1645, 1691, 1786, 1832, 2996, 3051, 3075, 3095, 3125, 3133, 3156, 3162, 3163, 3175, 3196, 3251, 3485, 3513, 3604, 3612
Zero-point energy: 172.7 kcal/mol
Entropy at 298.15 K (vibrations below 60 cm^-1 counted as 60): 578.0 J/(mol K)
Rotational constants (GHz): 0.610, 0.337, 0.288

34
C10H16N2O6
H -1.0965 -2.5081 3.2459
N -1.0791 -1.8602 -2.4832
C -0.9718 -1.8144 -1.0322
H 1.7551 -0.9439 -0.6287
O -0.5992 2.1488 1.4169
C 4.4160 1.8752 -0.8574
C 2.2795 1.1322 -0.3171
H -4.2981 0.6971 -0.8159
C -0.7073 -1.5463 2.9294
H -0.0797 -2.3088 -0.6311
C -0.9809 -0.3432 -0.5897
H 4.6112 2.2176 0.1543
O 1.9898 2.2207 0.1224
O 0.7676 -0.1314 0.9931
H -1.0882 -2.8172 -2.8048
H 4.0394 2.7004 -1.4545
H 0.0298 1.3276 -1.1754
C 1.2801 -0.0098 -0.3337
C -3.4187 0.2074 -0.4252
H -1.1482 -0.7575 3.5352
O -1.0841 -1.4086 1.5604
O 3.4509 0.8075 -0.8339
O -2.2581 0.9639 2.2780
H -1.8352 -2.3049 -0.5908
H -3.5277 -0.3682 0.4832
N 0.1812 0.3235 -1.2001
C -2.2462 0.3335 -1.0404
H -2.1670 0.9059 -1.9558
C -0.6564 -0.2559 0.9457
H 5.3053 1.4474 -1.3024
H 0.3772 -1.5389 3.0260
H 0.2910 2.0059 1.0513
H -0.2799 -1.4003 -2.8988
C -1.2518 1.0029 1.6293

C=C[C@@]1(CN)N[C@H](C(=O)OC)O[C@]1(OC)C(=O)O, C10H16N2O6:

Harmonic vibrations (cm^-1): 31, 57, 65, 77, 90, 97, 114, 138, 150, 165, 176, 186, 192, 219, 264, 265, 282, 314, 324, 352, 365, 378, 388, 413, 473, 485, 571, 594, 617, 647, 676, 706, 717, 756, 765, 807, 844, 870, 889, 946, 961, 974, 1011, 1021, 1034, 1040, 1059, 1073, 1080, 1122, 1157, 1174, 1186, 1186, 1207, 1220, 1225, 1232, 1248, 1270, 1283, 1322, 1346, 1378, 1383, 1399, 1404, 1442, 1477, 1479, 1498, 1504, 1507, 1507, 1515, 1519, 1672, 1684, 1806, 1811, 3038, 3047, 3069, 3083, 3095, 3126, 3151, 3153, 3161, 3187, 3204, 3247, 3487, 3513, 3602, 3759
Zero-point energy: 172.7 kcal/mol
Entropy at 298.15 K (vibrations below 60 cm^-1 counted as 60): 583.3 J/(mol K)
Rotational constants (GHz): 0.628, 0.334, 0.299

34
C10H16N2O6
H 0.9015 1.4849 -0.7939
H -1.5252 2.4095 -1.5508
C -0.9639 0.8008 -0.2832
O 3.0626 -0.1337 1.7522
C 2.4604 0.4971 0.7467
H 4.9262 0.7704 1.6216
C 0.9514 0.4783 0.9262
H 0.6859 0.6672 1.9661
C 4.4884 -0.2241 1.6278
O 0.4884 -0.8489 0.5921
O -1.7089 -1.4530 0.2049
C -1.8494 2.0985 1.6666
H 1.1693 -1.1648 -2.8939
H 4.8199 -0.7864 2.4919
O -0.9747 -1.7862 -2.4296
C -0.2325 -1.2243 -1.6685
N -2.7270 0.8156 -2.1219
H -0.6570 -2.9586 1.1665
H -2.8758 0.4994 0.7831
H 4.7505 -0.7377 0.7071
H -2.3787 -3.2470 0.8254
C -0.6284 -0.7353 -0.2619
C -1.9854 1.1106 0.7848
H -0.6959 1.1219 -2.4010
H -1.1960 -3.3459 -0.4927
C -1.4535 -2.8363 0.4354
O 1.0278 -0.8862 -1.9795
O 3.0254 1.0011 -0.1881
N 0.3229 1.4029 0.0377
H -3.4730 1.0566 -1.4850
H -2.7058 -0.1923 -2.2073
H -0.9604 2.7133 1.6831
C -1.4580 1.3256 -1.6446
H -2.6310 2.3073 2.3824